# Calculated enthalpies of homolysis of CC#CCC(=N)[N+](=O)[O-] (gas phase, 298.15 K, machine-learned potential, ±0.02 eV)

| bond | radicals formed | enthalpy of homolysis (eV) |
| --- | --- | --- |
| C-C | [CH3] + [C]#CCC(=N)[N+](=O)[O-] | 5.506 |
| C-C | [C]#CC + [CH2]C(=N)[N+](=O)[O-] | 4.888 |
| N-H | CC#CCC(=[N])[N+](=O)[O-] + [H] | 4.304 |
| C-H | [CH2]C#CCC(=N)[N+](=O)[O-] + [H] | 3.974 |
| C-C | [CH2]C#CC + N=[C][N+](=O)[O-] | 3.701 |
| C-H | CC#C[CH]C(=N)[N+](=O)[O-] + [H] | 3.531 |
| C-N | CC#CC[C]=N + O=[N+][O-] | 2.570 |